Reaction enthalpies from bond strengths (computed, isolated molecules, 298.15 K, bond dissociation enthalpies in kcal/mol, ±0.5 kcal/mol)

FC(F)(F)n1cnnn1 + N → NC(F)(F)F + c1nnn[nH]1
Broken: C-N in FC(F)(F)n1cnnn1 98.9, N-H in N 107.2
Formed: C-N in NC(F)(F)F 104.3, N-H in c1nnn[nH]1 111.6
ΔH = 206.1 - 215.9 = -9.8 kcal/mol